Computed geometry (gas phase, Å, at the energy minimum):

**CN(C)CC(=O)/C=C(/O)c1ccc([N+](=O)[O-])cc1, C12H14N2O4**

Rotational constants (GHz): 1.087, 0.166, 0.154

32
CN(C)CC(=O)/C=C(/O)c1ccc([N+](=O)[O-])cc1
C -0.8829 -0.6609 0.4706
H -1.7662 1.0743 4.0357
C 2.4882 -1.6191 -0.6052
C 1.9292 -0.4276 -3.0645
H -1.6004 -1.0483 1.1852
C -1.5392 1.4327 3.0334
H -3.1205 1.1938 0.1218
C 3.2154 -0.8178 -2.7252
C 3.5187 -1.4096 -1.5097
H -0.0935 -0.3201 -2.3807
C 1.1871 -1.2128 -0.9090
N 4.2983 -0.6050 -3.6953
C -1.0516 0.7602 0.1429
H -2.0999 2.5178 0.7055
H -4.6385 1.1106 1.8528
C 0.1135 -1.4790 0.0682
H 1.7416 0.0188 -4.0276
H 2.6914 -2.0947 0.3426
C 0.9132 -0.6234 -2.1424
O 4.0030 -0.1172 -4.7758
N -2.5696 0.9820 2.1108
O 0.2363 -2.7306 0.5779
O -0.3215 1.4062 -0.5862
H 4.5342 -1.6987 -1.2929
C -3.8698 1.4757 2.5315
C -2.2691 1.4336 0.7655
H -4.0903 1.1097 3.5328
H -1.4639 2.5296 3.0620
H -0.5706 1.0323 2.7361
H -3.9133 2.5748 2.5485
H -0.4380 -2.8574 1.2528
O 5.4286 -0.9300 -3.3620

**CN(C)CC(=O)/C=C(\O)c1ccc([N+](=O)[O-])cc1, C12H14N2O4**

Rotational constants (GHz): 0.926, 0.161, 0.141

32
CN(C)CC(=O)/C=C(\O)c1ccc([N+](=O)[O-])cc1
O 2.3984 4.9985 -2.6910
N 3.1687 4.3973 -1.9570
C 1.7438 0.8838 -0.0899
H -4.7413 -1.2880 0.0769
C 3.5240 2.4739 -0.4690
C -4.1354 -1.7128 0.8751
C -0.0513 -0.6739 0.7052
C 0.9142 1.6114 -0.9480
C -0.4297 -1.8873 1.3851
H -4.2909 -1.1242 1.7772
H -1.9943 -3.2924 1.6666
H -1.4759 -2.3681 -1.0273
C -2.5260 -2.4073 -0.7407
H 4.5277 2.8315 -0.3040
C 3.0516 1.3188 0.1373
H -0.8312 -0.0389 0.3226
H 1.7782 -1.8701 1.5094
C 2.6740 3.1762 -1.3073
H -2.2049 -1.7493 2.4991
O 4.3190 4.7358 -1.7229
C -1.9018 -2.2027 1.5515
H 3.6911 0.7482 0.7926
O 2.2347 -1.0990 1.0756
O 0.4033 -2.6617 1.8771
C 1.3746 2.7639 -1.5632
H -4.4838 -2.7392 1.0628
H -2.8183 -3.4632 -0.6415
C 1.2656 -0.3410 0.5794
H 0.7540 3.3362 -2.2338
N -2.7340 -1.6667 0.4938
H -0.0885 1.2683 -1.1538
H -3.1156 -1.9582 -1.5378

**CN(C)CC(=O)/C=C(\O)c1cccs1, C10H13NO2S**

Rotational constants (GHz): 1.143, 0.316, 0.261

27
CN(C)CC(=O)/C=C(\O)c1cccs1
H -0.8040 -2.5543 -0.8326
O -0.6441 -2.1362 -1.7228
C 0.9806 1.5081 -4.2737
H 0.6740 2.0509 3.8024
C -0.1966 -1.3646 0.9289
H -1.7235 0.7564 1.4352
C 0.4250 0.4174 -4.8845
C 0.2390 -0.1902 -2.6528
O -0.7182 -2.4831 0.7920
H 1.1223 -1.2355 2.5625
H -1.2781 2.1400 2.4368
C 0.1587 -0.5347 -0.1875
H -1.9059 0.6620 3.1990
H 0.6077 0.4272 0.0003
S 0.9907 1.3556 -2.5725
H 0.1543 0.5519 4.5954
C -1.2784 1.0529 2.3838
H -0.5784 -1.3911 3.0148
C -0.0829 -0.9625 -1.4636
H 1.3856 2.3923 -4.7357
H 1.7233 0.6297 3.7650
C 0.1148 -0.8803 2.3304
H 0.3254 0.3205 -5.9540
N 0.0879 0.5619 2.4670
C 0.6885 0.9651 3.7264
H -0.4666 -1.4991 -4.2071
C -0.0010 -0.5605 -3.9529

**CN(C)CC(=O)/C=C/O, C6H11NO2**

Rotational constants (GHz): 2.756, 0.842, 0.735

20
CN(C)CC(=O)/C=C/O
C 0.9785 1.5019 -2.4575
H -2.1766 -0.0500 1.4098
H 0.8142 -2.1234 1.9626
C -0.2259 -1.8379 1.8149
H -1.7749 0.2259 -0.2966
H 0.0260 0.8981 1.9348
C -1.7070 -0.4930 0.5188
H 1.1666 0.1462 -3.7648
C 0.6172 1.2978 -0.0674
O 1.1675 1.1074 -3.7294
H 0.7948 -0.3775 -1.4844
C 0.8086 0.7008 -1.3977
O 0.6228 2.4986 0.1336
H -2.2671 -1.3831 0.2382
C 0.4536 0.3320 1.0954
H 1.4602 0.0167 1.3847
H 0.9735 2.5776 -2.3545
H -0.6235 -1.4648 2.7707
H -0.7913 -2.7245 1.5333
N -0.3170 -0.8489 0.7554